Conformers, computed (gas phase, atoms numbered as in the SMILES, hydrogens last, ±0.004 eV)

CC#C[C@H]1C[C@@H]1N:

conformer: shape | energy above the lowest (eV)
1: C5-C6-N7-H15 84° | 0.000
2: C5-C6-N7-H15 -144° | 0.075
3: C5-C6-N7-H15 -44° | 0.111

CC#C[C@H]1C[C@H]1Oc1ccccc1:

1: C5-C6-O7-C8 152°; C6-O7-C8-C9 178° | 0.000
2: C5-C6-O7-C8 154°; C6-O7-C8-C9 -5° | 0.001
3: C5-C6-O7-C8 -80°; C6-O7-C8-C9 -1° | 0.051
4: C5-C6-O7-C8 -81°; C6-O7-C8-C9 -178° | 0.051
5: C5-C6-O7-C8 -81°; C6-O7-C8-C9 -179° | 0.052

CC#C[C@H]1C[C@@H]1Oc1ccccc1:

1: C5-C6-O7-C8 -152°; C6-O7-C8-C9 6° | 0.000
2: C5-C6-O7-C8 83°; C6-O7-C8-C9 178° | 0.046
3: C5-C6-O7-C8 84°; C6-O7-C8-C9 -1° | 0.047
4: C5-C6-O7-C8 82°; C6-O7-C8-C9 -180° | 0.047

CC#C[C@H]1C[C@@H]1P(C)C:

1: C5-C6-P7-C8 96° | 0.000
2: C5-C6-P7-C8 -136° | 0.078
3: C5-C6-P7-C8 64° | 0.094

CC(=O)[C@H]1C[C@H]1CCO:

1: C1-C2-C4-C5 161°; C5-C6-C7-C8 151°; C6-C7-C8-O9 -67°; C7-C8-O9-H21 -57° | 0.000
2: C1-C2-C4-C5 161°; C5-C6-C7-C8 150°; C6-C7-C8-O9 59°; C7-C8-O9-H21 180° | 0.056
3: C1-C2-C4-C5 162°; C5-C6-C7-C8 151°; C6-C7-C8-O9 58°; C7-C8-O9-H21 68° | 0.066
4: C1-C2-C4-C5 164°; C5-C6-C7-C8 -84°; C6-C7-C8-O9 -62°; C7-C8-O9-H21 179° | 0.072
5: C1-C2-C4-C5 163°; C5-C6-C7-C8 -82°; C6-C7-C8-O9 -177°; C7-C8-O9-H21 -61° | 0.100

CC(=O)[C@H]1C[C@H]1CCl:

1: C1-C2-C4-C5 168°; C5-C6-C7-Cl8 148° | 0.000
2: C1-C2-C4-C5 158°; C5-C6-C7-Cl8 -83° | 0.063
3: C1-C2-C4-C5 44°; C5-C6-C7-Cl8 20° | 0.289